**Effects of one substituent, calculated (isolated molecules, 298.15 K, from a machine-learned potential, ±3 kJ/mol)**

Bond dissociation enthalpy

substituent: molecule, product, bond dissociation enthalpy (kJ/mol)
cyclobutyl: N=C(CCCO)OCC1CCC1, N=[C]OCC1CCC1 + [CH2]CCO, 394
H: COC(=N)CCCO, CO[C]=N + [CH2]CCO, 399
allyl: C=CCCOC(=N)CCCO, C=CCCO[C]=N + [CH2]CCO, 399
methoxy: COCOC(=N)CCCO, COCO[C]=N + [CH2]CCO, 400
4-cyanophenyl: N#Cc1ccc(COC(=N)CCCO)cc1, N#Cc1ccc(CO[C]=N)cc1 + [CH2]CCO, 405
difluoromethyl: N=C(CCCO)OCC(F)F, N=[C]OCC(F)F + [CH2]CCO, 406

Deprotonation enthalpy

substituent: molecule, product, deprotonation enthalpy (kJ/mol)
carbamoyl: C=CC(O)C(=O)OCC(N)=O, C=CC([O-])C(=O)OCC(N)=O, 1437
hydroxymethyl: C=CC(O)C(=O)OCCO, C=CC([O-])C(=O)OCCO, 1469
carboxy: C=CC(O)C(=O)OCC(=O)O, C=CC([O-])C(=O)OCC(=O)O, 1485
methylsulfonyl: C=CC(O)C(=O)OCS(C)(=O)=O, C=CC([O-])C(=O)OCS(C)(=O)=O, 1486
bromo: C=CC(O)C(=O)OCBr, C=CC([O-])C(=O)OCBr, 1488
acetyl: C=CC(O)C(=O)OCC(C)=O, C=CC([O-])C(=O)OCC(C)=O, 1492
nitro: C=CC(O)C(=O)OC[N+](=O)[O-], C=CC([O-])C(=O)OC[N+](=O)[O-], 1496
cyano: C=CC(O)C(=O)OCC#N, C=CC([O-])C(=O)OCC#N, 1498
aminomethyl: C=CC(O)C(=O)OCCN, C=CC([O-])C(=O)OCCN, 1501
fluoro: C=CC(O)C(=O)OCF, C=CC([O-])C(=O)OCF, 1503
benzyl: C=CC(O)C(=O)OCCc1ccccc1, C=CC([O-])C(=O)OCCc1ccccc1, 1503
formyl: C=CC(O)C(=O)OCC=O, C=CC([O-])C(=O)OCC=O, 1507
trifluoromethyl: C=CC(O)C(=O)OCC(F)(F)F, C=CC([O-])C(=O)OCC(F)(F)F, 1507
chloro: C=CC(O)C(=O)OCCl, C=CC([O-])C(=O)OCCl, 1508
ethynyl: C#CCOC(=O)C(O)C=C, C#CCOC(=O)C([O-])C=C, 1511
methoxy: C=CC(O)C(=O)OCOC, C=CC([O-])C(=O)OCOC, 1513
acetoxy: C=CC(O)C(=O)OCOC(C)=O, C=CC([O-])C(=O)OCOC(C)=O, 1515
hydroxy: C=CC(O)C(=O)OCO, C=CC([O-])C(=O)OCO, 1516
mercapto: C=CC(O)C(=O)OCS, C=CC([O-])C(=O)OCS, 1517
acetamido: C=CC(O)C(=O)OCNC(C)=O, C=CC([O-])C(=O)OCNC(C)=O, 1517
methoxycarbonyl: C=CC(O)C(=O)OCC(=O)OC, C=CC([O-])C(=O)OCC(=O)OC, 1524
isopropyl: C=CC(O)C(=O)OCC(C)C, C=CC([O-])C(=O)OCC(C)C, 1525
methylthio: C=CC(O)C(=O)OCSC, C=CC([O-])C(=O)OCSC, 1526
tert-butyl: C=CC(O)C(=O)OCC(C)(C)C, C=CC([O-])C(=O)OCC(C)(C)C, 1530
H: C=CC(O)C(=O)OC, C=CC([O-])C(=O)OC, 1531
phenyl: C=CC(O)C(=O)OCc1ccccc1, C=CC([O-])C(=O)OCc1ccccc1, 1532
vinyl: C=CCOC(=O)C(O)C=C, C=CCOC(=O)C([O-])C=C, 1533
ethyl: C=CC(O)C(=O)OCCC, C=CC([O-])C(=O)OCCC, 1534
amino: C=CC(O)C(=O)OCN, C=CC([O-])C(=O)OCN, 1537
methyl: C=CC(O)C(=O)OCC, C=CC([O-])C(=O)OCC, 1537
dimethylamino: C=CC(O)C(=O)OCN(C)C, C=CC([O-])C(=O)OCN(C)C, 1539
cyclopropyl: C=CC(O)C(=O)OCC1CC1, C=CC([O-])C(=O)OCC1CC1, 1539

Hydrogenation of the C=C bond with [H][H]

substituent: molecule, product, reaction enthalpy (kJ/mol)
hydroxy: OC1CCC=C1C1CCC1, OC1CCCC1C1CCC1, -105
carboxymethyl: O=C(O)CC1CCC=C1C1CCC1, O=C(O)CC1CCCC1C1CCC1, -104
4-methylphenyl: Cc1ccc(C2CCC=C2C2CCC2)cc1, Cc1ccc(C2CCCC2C2CCC2)cc1, -104
trimethylsilyl: C[Si](C)(C)C1CCC=C1C1CCC1, C[Si](C)(C)C1CCCC1C1CCC1, -104
H: C1=C(C2CCC2)CCC1, C1CCC(C2CCC2)C1, -103
methylthio: CSC1CCC=C1C1CCC1, CSC1CCCC1C1CCC1, -101